Calculated conformers (isolated molecules, atoms numbered as in the SMILES, hydrogens last, machine-learned potential, ±0.4 kJ/mol)

CC(C)(C)Cc1cc2c(cc1OC(F)(F)F)[C@@H](F)[C@H](O)SC2:

| conformer | shape | ΔE (kJ/mol) |
| --- | --- | --- |
| 1 | C1-C2-C5-C6 179°; C2-C5-C6-C7 87°; C10-C11-O12-C13 78°; C11-O12-C13-F14 -67°; C17-C19-O20-H38 -83° | 0.0 |
| 2 | C1-C2-C5-C6 -62°; C2-C5-C6-C7 87°; C10-C11-O12-C13 -29°; C11-O12-C13-F14 74°; C17-C19-O20-H38 -83° | 2.0 |
| 3 | C1-C2-C5-C6 -179°; C2-C5-C6-C7 88°; C10-C11-O12-C13 78°; C11-O12-C13-F14 54°; C17-C19-O20-H38 -179° | 7.5 |
| 4 | C1-C2-C5-C6 -61°; C2-C5-C6-C7 -88°; C10-C11-O12-C13 28°; C11-O12-C13-F14 48°; C17-C19-O20-H38 -179° | 9.5 |

C#Cc1c(S(C)(=O)=O)cc2nnc(C)nc2c1C:

| conformer | shape | ΔE (kJ/mol) |
| --- | --- | --- |
| 1 | C3-C4-S5-C6 69° | 0.0 |
| 2 | C3-C4-S5-C6 179° | 13.9 |

CC(=O)N[C@@H]1NC(=O)[C@@H]1[Si](C)(C)C:

| conformer | shape | ΔE (kJ/mol) |
| --- | --- | --- |
| 1 | C1-C2-N4-C5 -176°; C2-N4-C5-N6 -162°; C7-C9-Si10-C11 -51° | 0.0 |
| 2 | C1-C2-N4-C5 -179°; C2-N4-C5-N6 -158°; C7-C9-Si10-C11 -169° | 0.0 |
| 3 | C1-C2-N4-C5 -177°; C2-N4-C5-N6 -161°; C7-C9-Si10-C11 -47° | 0.6 |
| 4 | C1-C2-N4-C5 172°; C2-N4-C5-N6 -92°; C7-C9-Si10-C11 68° | 1.6 |

CC(C)(C)C/C=C/CCO:

| conformer | shape | ΔE (kJ/mol) |
| --- | --- | --- |
| 1 | C1-C2-C5-C6 180°; C2-C5-C6-C7 119°; C6-C7-C8-C9 108°; C7-C8-C9-O10 -63°; C8-C9-O10-H28 49° | 0.0 |
| 2 | C1-C2-C5-C6 -62°; C2-C5-C6-C7 114°; C6-C7-C8-C9 14°; C7-C8-C9-O10 65°; C8-C9-O10-H28 -48° | 5.6 |
| 3 | C1-C2-C5-C6 -60°; C2-C5-C6-C7 114°; C6-C7-C8-C9 -13°; C7-C8-C9-O10 -66°; C8-C9-O10-H28 50° | 6.0 |
| 4 | C1-C2-C5-C6 -62°; C2-C5-C6-C7 114°; C6-C7-C8-C9 120°; C7-C8-C9-O10 64°; C8-C9-O10-H28 -177° | 6.3 |
| 5 | C1-C2-C5-C6 179°; C2-C5-C6-C7 113°; C6-C7-C8-C9 -116°; C7-C8-C9-O10 -176°; C8-C9-O10-H28 -179° | 6.5 |